Bond lengths and angles (computed, gas phase, atoms numbered as in the SMILES, hydrogens last)

C#C/N=C/C=C/c1ccncc1:

bond: length (Å)
C1#C2: 1.209
C2-N3: 1.342
N3=C4: 1.288
C4-C5: 1.443
C5=C6: 1.345
C6-C7: 1.462
C7:C8: 1.395
C8:C9: 1.390
C9:N10: 1.334
N10:C11: 1.338
C11:C12: 1.386
C12:C7: 1.398
C1-H13: 1.061
C4-H14: 1.091
C5-H15: 1.082
C6-H16: 1.085
C8-H17: 1.082
C9-H18: 1.082
C11-H19: 1.082
C12-H20: 1.080

angle: value (degrees)
C1-C2-N3: 175.1
C2-N3-C4: 118.5
N3-C4-C5: 120.2
C4-C5-C6: 121.4
C5-C6-C7: 126.1
C6-C7-C8: 119.6
C6-C7-C12: 123.5
C8-C7-C12: 116.9
C7-C8-C9: 119.5
C8-C9-N10: 123.7
C9-N10-C11: 116.6
N10-C11-C12: 124.1
C11-C12-C7: 119.1

C#C/N=C/C=C\c1ccncc1:

bond: length (Å)
C1#C2: 1.209
C2-N3: 1.343
N3=C4: 1.289
C4-C5: 1.448
C5=C6: 1.347
C6-C7: 1.470
C7:C8: 1.395
C8:C9: 1.390
C9:N10: 1.335
N10:C11: 1.336
C11:C12: 1.388
C12:C7: 1.396
C1-H13: 1.061
C4-H14: 1.089
C5-H15: 1.082
C6-H16: 1.084
C8-H17: 1.081
C9-H18: 1.082
C11-H19: 1.082
C12-H20: 1.081

angle: value (degrees)
C1-C2-N3: 175.2
C2-N3-C4: 118.2
N3-C4-C5: 119.3
C4-C5-C6: 125.3
C5-C6-C7: 126.9
C6-C7-C8: 123.1
C6-C7-C12: 119.9
C8-C7-C12: 117.0
C7-C8-C9: 119.2
C8-C9-N10: 124.0
C9-N10-C11: 116.6
N10-C11-C12: 123.8
C11-C12-C7: 119.3

NCc1c(Br)cccc1[C@H](CO)[C@H](/N=C/c1nnon1)NO:

bond: length (Å)
N1-C2: 1.473
C2-C3: 1.507
C3:C4: 1.402
C4-Br5: 1.902
C4:C6: 1.387
C6:C7: 1.386
C7:C8: 1.386
C8:C9: 1.399
C9-C10: 1.521
C10-C11: 1.538
C11-O12: 1.412
C10-C13: 1.543
C13-N14: 1.452
N14=C15: 1.267
C15-C16: 1.461
C16:N17: 1.385
N17:N18: 1.249
N18:O19: 1.407
O19:N20: 1.347
C13-N21: 1.455
N21-O22: 1.434
C9:C3: 1.412
N20:C16: 1.301
N1-H23: 1.013
N1-H24: 1.013
C2-H25: 1.091
C2-H26: 1.085
C6-H27: 1.079
C7-H28: 1.081
C8-H29: 1.081
C10-H30: 1.091
C11-H31: 1.093
C11-H32: 1.089
O12-H33: 0.974
C13-H34: 1.093
C15-H35: 1.092
N21-H36: 1.015
O22-H37: 0.959

angle: value (degrees)
N1-C2-C3: 110.9
C2-C3-C4: 118.7
C2-C3-C9: 123.8
C4-C3-C9: 117.5
C3-C4-Br5: 120.6
C3-C4-C6: 123.5
Br5-C4-C6: 116.0
C4-C6-C7: 118.4
C6-C7-C8: 119.6
C7-C8-C9: 122.3
C8-C9-C10: 115.5
C8-C9-C3: 118.7
C10-C9-C3: 125.8
C9-C10-C11: 116.0

NCc1c(Br)cccc1[C@H](CO)[C@@H](/N=C/c1nnon1)NO:

bond: length (Å)
N1-C2: 1.473
C2-C3: 1.505
C3:C4: 1.397
C4-Br5: 1.902
C4:C6: 1.388
C6:C7: 1.387
C7:C8: 1.387
C8:C9: 1.393
C9-C10: 1.513
C10-C11: 1.534
C11-O12: 1.406
C10-C13: 1.528
C13-N14: 1.455
N14=C15: 1.268
C15-C16: 1.461
C16:N17: 1.385
N17:N18: 1.249
N18:O19: 1.408
O19:N20: 1.346
C13-N21: 1.453
N21-O22: 1.437
C9:C3: 1.406
N20:C16: 1.301
N1-H23: 1.014
N1-H24: 1.013
C2-H25: 1.089
C2-H26: 1.089
C6-H27: 1.079
C7-H28: 1.081
C8-H29: 1.081
C10-H30: 1.091
C11-H31: 1.093
C11-H32: 1.094
O12-H33: 0.973
C13-H34: 1.094
C15-H35: 1.091
N21-H36: 1.018
O22-H37: 0.960

angle: value (degrees)
N1-C2-C3: 109.7
C2-C3-C4: 121.3
C2-C3-C9: 120.9
C4-C3-C9: 117.7
C3-C4-Br5: 121.0
C3-C4-C6: 122.7
Br5-C4-C6: 116.3
C4-C6-C7: 118.7
C6-C7-C8: 119.9
C7-C8-C9: 121.3
C8-C9-C10: 118.9
C8-C9-C3: 119.6
C10-C9-C3: 121.4
C9-C10-C11: 110.6